## Computed reaction enthalpies from bond strengths (gas phase, 298.15 K, bond dissociation enthalpies in kcal/mol, ±0.5 kcal/mol)

CC(=O)NCCC(Br)C(N)=O + N → CC(N)=O + NCCC(Br)C(N)=O
Broken: C-N in CC(=O)NCCC(Br)C(N)=O 98.0, N-H in N 107.2
Formed: C-N in CC(N)=O 98.0, N-H in NCCC(Br)C(N)=O 100.3
ΔH = 205.2 - 198.3 = 6.9 kcal/mol